## Computed vibrations (isolated molecules, harmonic)

### C[C@@H]1CC[C@H](OC(C)(C)C)C1, C10H20O

Frequencies (harmonic, cm-1): 27, 55, 79, 148, 204, 208, 234, 255, 262, 286, 297, 335, 349, 394, 431, 463, 480, 495, 546, 640, 755, 789, 863, 874, 920, 923, 933, 937, 946, 958, 974, 1012, 1042, 1046, 1054, 1079, 1119, 1138, 1173, 1209, 1237, 1244, 1254, 1271, 1280, 1298, 1315, 1329, 1343, 1358, 1392, 1398, 1400, 1414, 1417, 1425, 1479, 1483, 1488, 1490, 1492, 1504, 1505, 1506, 1508, 1511, 1523, 3002, 3027, 3031, 3034, 3037, 3038, 3041, 3044, 3055, 3092, 3098, 3103, 3106, 3112, 3115, 3117, 3122, 3123, 3128, 3129
Zero-point energy: 750 kJ/mol
Entropy at 298.15 K (vibrations below 60 cm^-1 counted as 60): 457.9 J/(mol K)
Rotational constants (GHz): 2.420, 0.554, 0.515

### CN(C)c1cccc(C(=O)NCC(F)(F)F)c1, C11H13F3N2O

Frequencies (harmonic, cm-1): 16, 33, 48, 50, 62, 121, 126, 146, 171, 197, 246, 251, 264, 286, 318, 369, 400, 412, 447, 464, 483, 521, 538, 546, 565, 603, 671, 675, 698, 755, 770, 804, 851, 872, 884, 903, 975, 983, 999, 1018, 1087, 1096, 1125, 1136, 1155, 1178, 1194, 1197, 1208, 1213, 1268, 1279, 1315, 1335, 1342, 1358, 1388, 1430, 1450, 1476, 1482, 1491, 1498, 1504, 1520, 1533, 1542, 1561, 1626, 1657, 1743, 2988, 2996, 3076, 3087, 3091, 3137, 3146, 3150, 3183, 3199, 3224, 3234, 3667
Zero-point energy: 617 kJ/mol
Entropy at 298.15 K (vibrations below 60 cm^-1 counted as 60): 547.3 J/(mol K)
Rotational constants (GHz): 1.324, 0.177, 0.162

### CC(=O)N1CCO[C@@H](C=O)C1, C7H11NO3

Frequencies (harmonic, cm-1): 43, 60, 101, 129, 173, 192, 253, 284, 342, 357, 408, 466, 470, 559, 575, 599, 649, 767, 862, 895, 909, 963, 1015, 1034, 1057, 1083, 1103, 1130, 1143, 1175, 1242, 1268, 1288, 1302, 1319, 1357, 1380, 1396, 1401, 1409, 1423, 1469, 1484, 1488, 1498, 1503, 1507, 1732, 1785, 2963, 2968, 3008, 3009, 3021, 3053, 3124, 3127, 3143, 3164, 3175
Zero-point energy: 477 kJ/mol
Entropy at 298.15 K (vibrations below 60 cm^-1 counted as 60): 430.4 J/(mol K)
Rotational constants (GHz): 1.794, 0.787, 0.569